## Geometry of CC(C)[C@H]1CN(Cl)CCO1, C7H14ClNO, calculated (gas phase, Å, at the energy minimum)

Rotational constants (GHz): 2.019, 0.680, 0.529

24
CC(C)[C@H]1CN(Cl)CCO1 C7H14ClNO
C -1.015 -2.348 -0.163
H -0.853 -2.380 -1.239
C -1.610 -0.955 1.828
H 0.816 -1.012 -1.626
H 0.688 2.989 1.009
H 0.669 2.621 -1.427
H 0.885 -0.562 0.799
Cl 2.285 0.916 -2.953
C 0.970 2.015 0.616
H -2.539 -1.513 1.946
H -0.845 -1.449 2.431
N 1.758 0.804 -1.292
C -1.190 -0.928 0.363
H 1.770 1.596 1.235
O -0.180 1.197 0.689
C 0.083 -0.110 0.198
C 1.448 2.150 -0.816
H -0.168 -2.836 0.323
H -0.247 0.396 -1.869
H -1.971 -0.426 -0.215
H -1.755 0.049 2.218
H 2.353 2.753 -0.862
H -1.904 -2.938 0.054
C 0.554 -0.027 -1.249